# Electron affinities of radicals (computed, isolated molecules, 298.15 K, ±2 kJ/mol)

radical                   anion                      electron affinity (kJ/mol)
[C]#CCOC(=O)c1cccc(SC)c1  [C-]#CCOC(=O)c1cccc(SC)c1  333